Calculated conformers (isolated molecules, atoms numbered as in the SMILES, hydrogens last, ±0.004 eV)

COC[C@H]1C=C(C(=O)OC)C1

conformer	shape	energy above the lowest (eV)
1	C1-O2-C3-C4 -180°; O2-C3-C4-C5 71°; C5-C6-C7-O8 -179°; C6-C7-O9-C10 -180°	0.000
2	C1-O2-C3-C4 -179°; O2-C3-C4-C5 71°; C5-C6-C7-O8 1°; C6-C7-O9-C10 -180°	0.014
3	C1-O2-C3-C4 179°; O2-C3-C4-C5 -172°; C5-C6-C7-O8 1°; C6-C7-O9-C10 -180°	0.016
4	C1-O2-C3-C4 179°; O2-C3-C4-C5 -51°; C5-C6-C7-O8 0°; C6-C7-O9-C10 180°	0.041

COC[C@H]1C=C(C(C)(C)C)C1

conformer	shape	energy above the lowest (eV)
1	C1-O2-C3-C4 180°; O2-C3-C4-C5 -171°; C5-C6-C7-C8 -121°	0.000
2	C1-O2-C3-C4 -179°; O2-C3-C4-C5 71°; C5-C6-C7-C8 0°	0.005
3	C1-O2-C3-C4 -178°; O2-C3-C4-C5 -49°; C5-C6-C7-C8 -120°	0.037
4	C1-O2-C3-C4 93°; O2-C3-C4-C5 -52°; C5-C6-C7-C8 -2°	0.075